Conformers (calculated, isolated molecules, atoms numbered as in the SMILES, hydrogens last, machine-learned potential, ±0.4 kJ/mol)

COc1ccc(C2CC2)s1

{"conformer": "1", "shape": "C1-O2-C3-C4 2°; C5-C6-C7-C8 102°", "delta_e_kj_per_mol": 0.00}
{"conformer": "2", "shape": "C1-O2-C3-C4 -174°; C5-C6-C7-C8 104°", "delta_e_kj_per_mol": 3.53}
{"conformer": "3", "shape": "C1-O2-C3-C4 0°; C5-C6-C7-C8 -35°", "delta_e_kj_per_mol": 4.26}
{"conformer": "4", "shape": "C1-O2-C3-C4 -180°; C5-C6-C7-C8 -35°", "delta_e_kj_per_mol": 8.15}

COc1ccc(CN)s1

{"conformer": "1", "shape": "C1-O2-C3-C4 1°; C5-C6-C7-N8 -107°; C6-C7-N8-H17 -63°", "delta_e_kj_per_mol": 0.00}
{"conformer": "2", "shape": "C1-O2-C3-C4 172°; C5-C6-C7-N8 135°; C6-C7-N8-H17 -64°", "delta_e_kj_per_mol": 3.18}
{"conformer": "3", "shape": "C1-O2-C3-C4 175°; C5-C6-C7-N8 105°; C6-C7-N8-H17 62°", "delta_e_kj_per_mol": 3.72}
{"conformer": "4", "shape": "C1-O2-C3-C4 -1°; C5-C6-C7-N8 -22°; C6-C7-N8-H17 -68°", "delta_e_kj_per_mol": 4.03}

18
COc1ccc(CN)s1 conformer 1, 0.00 kJ/mol
C 1.728 -1.903 2.416
O 1.870 -1.521 1.057
C 0.936 -0.649 0.630
C -0.105 -0.062 1.288
C -0.837 0.811 0.424
C -0.352 0.873 -0.846
C -0.900 1.633 -2.016
N -1.558 0.832 -3.048
S 1.039 -0.149 -1.021
H 0.766 -2.391 2.577
H 2.535 -2.597 2.622
H 1.809 -1.033 3.069
H -0.343 -0.232 2.325
H -1.701 1.378 0.742
H -0.111 2.211 -2.498
H -1.625 2.351 -1.630
H -0.889 0.201 -3.472
H -2.262 0.245 -2.618

18
COc1ccc(CN)s1 conformer 2, 3.18 kJ/mol
C -2.537 -1.463 1.676
O -2.651 -0.704 0.484
C -1.490 -0.309 -0.080
C -1.390 0.295 -1.298
C -0.043 0.647 -1.597
C 0.847 0.308 -0.623
C 2.332 0.461 -0.624
N 2.796 1.001 0.653
S 0.049 -0.446 0.714
H -2.055 -0.880 2.463
H -3.549 -1.710 1.976
H -1.968 -2.377 1.500
H -2.242 0.485 -1.930
H 0.260 1.130 -2.515
H 2.593 1.071 -1.496
H 2.812 -0.511 -0.755
H 2.430 1.935 0.787
H 3.805 1.067 0.664

18
COc1ccc(CN)s1 conformer 3, 3.72 kJ/mol
C -2.490 -0.919 -2.057
O -1.905 -1.691 -1.020
C -0.998 -1.060 -0.249
C -0.399 -1.604 0.848
C 0.524 -0.701 1.447
C 0.619 0.503 0.815
C 1.516 1.660 1.140
N 2.662 1.858 0.252
S -0.442 0.558 -0.553
H -1.731 -0.589 -2.769
H -3.200 -1.570 -2.555
H -3.009 -0.051 -1.647
H -0.620 -2.598 1.201
H 1.101 -0.936 2.330
H 1.894 1.503 2.151
H 0.948 2.590 1.159
H 2.339 2.054 -0.687
H 3.190 0.996 0.192

18
COc1ccc(CN)s1 conformer 4, 4.03 kJ/mol
C -2.599 -0.419 2.500
O -2.465 -0.720 1.121
C -1.259 -0.405 0.605
C -0.164 0.172 1.177
C 0.906 0.313 0.237
C 0.605 -0.149 -1.006
C 1.474 -0.190 -2.227
N 2.549 0.789 -2.105
S -1.011 -0.771 -1.067
H -2.480 0.652 2.673
H -3.598 -0.730 2.782
H -1.859 -0.966 3.085
H -0.111 0.486 2.206
H 1.868 0.741 0.473
H 0.847 -0.051 -3.115
H 1.935 -1.175 -2.318
H 2.169 1.726 -2.142
H 3.192 0.696 -2.879

COc1ccc(NC(C)=O)s1

{"conformer": "1", "shape": "C1-O2-C3-C4 0°; C5-C6-N7-C8 180°; C6-N7-C8-C9 -179°", "delta_e_kj_per_mol": 0.00}
{"conformer": "2", "shape": "C1-O2-C3-C4 -174°; C5-C6-N7-C8 -179°; C6-N7-C8-C9 178°", "delta_e_kj_per_mol": 3.61}
{"conformer": "3", "shape": "C1-O2-C3-C4 0°; C5-C6-N7-C8 -2°; C6-N7-C8-C9 -178°", "delta_e_kj_per_mol": 5.15}
{"conformer": "4", "shape": "C1-O2-C3-C4 -180°; C5-C6-N7-C8 1°; C6-N7-C8-C9 178°", "delta_e_kj_per_mol": 11.62}
{"conformer": "5", "shape": "C1-O2-C3-C4 0°; C5-C6-N7-C8 -180°; C6-N7-C8-C9 -1°", "delta_e_kj_per_mol": 17.31}